# Conformers (calculated, gas phase, atoms numbered as in the SMILES, hydrogens last, machine-learned potential, ±0.004 eV)

## CC(C)(C)N1CC[C@H](c2ccccc2)C1

conformer: shape, energy above the lowest (eV)
- 1: C1-C2-N5-C6 -58°; C7-C8-C9-C10 116°, 0.000
- 2: C1-C2-N5-C6 -59°; C7-C8-C9-C10 112°, 0.014
- 3: C1-C2-N5-C6 67°; C7-C8-C9-C10 125°, 0.020
- 4: C1-C2-N5-C6 -54°; C7-C8-C9-C10 -152°, 0.067

## COC[C@H](O)/C=C/C(F)F

- 1: C1-O2-C3-C4 175°; O2-C3-C4-O5 -58°; C3-C4-O5-H17 47°; C3-C4-C6-C7 122°; C6-C7-C8-F9 -4°; hydrogen bond O5-H···O2 2.23 Å, 0.000
- 2: C1-O2-C3-C4 -174°; O2-C3-C4-O5 59°; C3-C4-O5-H17 -47°; C3-C4-C6-C7 130°; C6-C7-C8-F9 -121°; hydrogen bond O5-H···O2 2.25 Å, 0.027
- 3: C1-O2-C3-C4 -82°; O2-C3-C4-O5 -54°; C3-C4-O5-H17 38°; C3-C4-C6-C7 114°; C6-C7-C8-F9 -121°; hydrogen bond O5-H···O2 2.22 Å, 0.040
- 4: C1-O2-C3-C4 -176°; O2-C3-C4-O5 57°; C3-C4-O5-H17 -43°; C3-C4-C6-C7 -115°; C6-C7-C8-F9 -119°; hydrogen bond O5-H···O2 2.22 Å, 0.043
- 5: C1-O2-C3-C4 176°; O2-C3-C4-O5 -57°; C3-C4-O5-H17 47°; C3-C4-C6-C7 -19°; C6-C7-C8-F9 -123°; hydrogen bond O5-H···O2 2.22 Å, 0.052

## COC[C@H](O)/C=C\C(F)F

- 1: C1-O2-C3-C4 174°; O2-C3-C4-O5 -58°; C3-C4-O5-H17 46°; C3-C4-C6-C7 114°; C6-C7-C8-F9 -115°; hydrogen bond O5-H···O2 2.21 Å, 0.000
- 2: C1-O2-C3-C4 172°; O2-C3-C4-O5 -57°; C3-C4-O5-H17 42°; C3-C4-C6-C7 96°; C6-C7-C8-F9 -75°; hydrogen bond O5-H···O2 2.19 Å, 0.009
- 3: C1-O2-C3-C4 -78°; O2-C3-C4-O5 -50°; C3-C4-O5-H17 33°; C3-C4-C6-C7 -97°; C6-C7-C8-F9 -173°; hydrogen bond O5-H···O2 2.17 Å, 0.043
- 4: C1-O2-C3-C4 -176°; O2-C3-C4-O5 57°; C3-C4-O5-H17 -43°; C3-C4-C6-C7 -104°; C6-C7-C8-F9 -175°; hydrogen bond O5-H···O2 2.22 Å, 0.050
- 5: C1-O2-C3-C4 -81°; O2-C3-C4-O5 -52°; C3-C4-O5-H17 37°; C3-C4-C6-C7 115°; C6-C7-C8-F9 -114°; hydrogen bond O5-H···O2 2.17 Å, 0.053

## CC(=O)Nc1ncc([N+](=O)[O-])cn1

- 1: C1-C2-N4-C5 0°; C2-N4-C5-N6 180°; C7-C8-N9-O10 0°, 0.000
- 2: C1-C2-N4-C5 -179°; C2-N4-C5-N6 -171°; C7-C8-N9-O10 -178°, 0.154

19
CC(=O)Nc1ncc([N+](=O)[O-])cn1 conformer 1, 0.000 eV
C 2.932 -0.140 0.904
C 2.810 0.389 -0.491
O 3.763 0.718 -1.159
N 1.545 0.522 -1.078
C 0.278 0.262 -0.633
N -0.675 0.545 -1.541
C -1.924 0.317 -1.173
C -2.217 -0.190 0.086
N -3.589 -0.443 0.485
O -4.465 -0.193 -0.329
O -3.774 -0.889 1.608
C -1.170 -0.449 0.952
N 0.091 -0.224 0.598
H 3.989 -0.160 1.146
H 2.387 0.488 1.603
H 2.501 -1.135 0.978
H 1.584 0.890 -2.017
H -2.711 0.536 -1.880
H -1.354 -0.843 1.941

19
CC(=O)Nc1ncc([N+](=O)[O-])cn1 conformer 2, 0.154 eV
C 0.306 0.654 -3.805
C -0.045 -0.143 -2.573
O -0.509 -1.252 -2.602
N 0.239 0.558 -1.396
C 0.082 0.171 -0.084
N 0.277 1.177 0.787
C 0.140 0.875 2.069
C -0.188 -0.413 2.465
N -0.344 -0.737 3.872
O -0.597 -1.897 4.158
O -0.213 0.176 4.675
C -0.351 -1.383 1.490
N -0.213 -1.097 0.200
H -0.138 1.648 -3.771
H 1.387 0.768 -3.876
H -0.058 0.120 -4.675
H 0.526 1.518 -1.487
H 0.289 1.659 2.797
H -0.590 -2.402 1.757

## CC(C)n1ncc2c1N[C@H](NO)O2

- 1: C1-C2-N4-N5 -69°; N9-C10-N11-O12 -44°; C10-N11-O12-H25 -105°; hydrogen bond N9-H···O12 2.19 Å, 0.000
- 2: C1-C2-N4-N5 -113°; N9-C10-N11-O12 -178°; C10-N11-O12-H25 51°, 0.050
- 3: C1-C2-N4-N5 -113°; N9-C10-N11-O12 175°; C10-N11-O12-H25 -125°, 0.056
- 4: C1-C2-N4-N5 63°; N9-C10-N11-O12 176°; C10-N11-O12-H25 -124°, 0.058
- 5: C1-C2-N4-N5 124°; N9-C10-N11-O12 48°; C10-N11-O12-H25 123°, 0.064

## O=C(O)CC(=O)C(=O)COC(F)(F)F

- 1: O1-C2-O3-H15 0°; O1-C2-C4-C5 -6°; C2-C4-C5-O6 115°; C4-C5-C7-O8 -22°; C5-C7-C9-O10 179°, 0.000
- 2: O1-C2-O3-H15 0°; O1-C2-C4-C5 5°; C2-C4-C5-O6 -116°; C4-C5-C7-O8 22°; C5-C7-C9-O10 -178°, 0.004
- 3: O1-C2-O3-H15 0°; O1-C2-C4-C5 3°; C2-C4-C5-O6 -117°; C4-C5-C7-O8 29°; C5-C7-C9-O10 -174°, 0.005
- 4: O1-C2-O3-H15 0°; O1-C2-C4-C5 -4°; C2-C4-C5-O6 115°; C4-C5-C7-O8 -24°; C5-C7-C9-O10 175°, 0.005

19
O=C(O)CC(=O)C(=O)COC(F)(F)F conformer 1, 0.000 eV
O 0.694 -0.133 -2.582
C -0.478 -0.364 -2.731
O -0.973 -1.076 -3.750
C -1.558 0.125 -1.803
C -0.905 0.808 -0.629
O -1.021 1.982 -0.375
C -0.066 -0.092 0.281
O -0.255 -1.281 0.302
C 0.958 0.634 1.123
O 1.677 -0.264 1.953
C 1.206 -0.378 3.204
F -0.098 -0.666 3.240
F 1.873 -1.336 3.811
F 1.361 0.754 3.903
H -0.222 -1.342 -4.296
H -2.203 0.829 -2.324
H -2.149 -0.728 -1.472
H 1.680 1.099 0.453
H 0.478 1.428 1.693

19
O=C(O)CC(=O)C(=O)COC(F)(F)F conformer 2, 0.004 eV
O -1.307 -0.999 -1.904
C -0.402 -1.759 -2.136
O -0.558 -2.936 -2.754
C 1.036 -1.490 -1.781
C 1.103 -0.208 -0.994
O 1.665 0.792 -1.369
C 0.422 -0.235 0.376
O 0.232 -1.281 0.941
C 0.074 1.121 0.930
O -0.496 0.933 2.214
C -0.824 2.068 2.847
F 0.236 2.855 3.064
F -1.708 2.799 2.159
F -1.356 1.753 4.010
H -1.499 -3.026 -2.953
H 1.629 -1.396 -2.688
H 1.413 -2.324 -1.190
H 0.975 1.732 0.976
H -0.633 1.601 0.249

19
O=C(O)CC(=O)C(=O)COC(F)(F)F conformer 3, 0.005 eV
O -2.063 0.152 -0.221
C -2.073 1.267 0.235
O -2.976 2.198 -0.093
C -1.078 1.770 1.246
C -0.071 0.678 1.497
O 0.091 0.132 2.562
C 0.796 0.289 0.298
O 1.046 1.099 -0.556
C 1.326 -1.126 0.329
O 2.224 -1.367 -0.740
C 1.681 -1.956 -1.818
F 1.293 -3.211 -1.558
F 2.591 -1.991 -2.769
F 0.605 -1.313 -2.270
H -3.572 1.795 -0.738
H -1.585 2.028 2.173
H -0.588 2.657 0.845
H 0.482 -1.818 0.321
H 1.871 -1.282 1.257

19
O=C(O)CC(=O)C(=O)COC(F)(F)F conformer 4, 0.005 eV
O 1.759 -1.164 0.518
C 1.195 -1.605 1.485
O 1.822 -1.977 2.608
C -0.293 -1.817 1.568
C -0.916 -1.290 0.302
O -1.480 -1.977 -0.515
C -0.823 0.223 0.096
O -0.687 0.958 1.039
C -0.977 0.679 -1.338
O -1.004 2.093 -1.429
C 0.173 2.668 -1.726
F 1.156 2.281 -0.914
F 0.028 3.974 -1.634
F 0.570 2.374 -2.971
H 2.764 -1.817 2.469
H -0.512 -2.876 1.676
H -0.675 -1.280 2.436
H -0.178 0.244 -1.940
H -1.921 0.309 -1.729